Heats of reaction (calculated, gas phase, 298.15 K, ±3 kJ/mol)

reaction,heat of reaction (kJ/mol),ΔG (kJ/mol),log10 K
CC(=O)OC1CCN(C(C)C)C1 + ClCl ⇌ CC(=O)OC1CCN(C(C)C)C1Cl + Cl,-151.5,-149.8,26.2
CC(=O)OC1CCN(C)C1 + ClCl ⇌ CC(=O)OC1CN(C)CC1Cl + Cl,-121.8,-119.6,21.0
CC(=O)OC1CCN(C2CC2)C1 + O ⇌ CC(=O)O + OC1CCN(C2CC2)C1,12.4,6.6,-1.2